# Deprotonation enthalpies (computed, gas phase, 298.15 K, ±3 kJ/mol)

## O=C(O)c1cccc(S(=O)(=O)NC[N+](=O)[O-])c1

ion formed: atom; deprotonation enthalpy (kJ/mol)
- O=C(O)c1cccc(S(=O)(=O)[N-]C[N+](=O)[O-])c1: N; 1359.4
- O=C([O-])c1cccc(S(=O)(=O)NC[N+](=O)[O-])c1: O; 1378.7
- O=C(O)c1cccc(S(=O)(=O)N[CH-][N+](=O)[O-])c1: C; 1404.1

## COC(=O)c1ccc2nc(C=O)[nH]c2c1

- COC(=O)c1ccc2nc(C=O)[n-]c2c1: N; 1373.7

## CC(C)c1cccc(C(N)=O)c1

- CC(C)c1cccc(C([NH-])=O)c1: N; 1481.8

## COC1CC([N+](=O)[O-])CCC1=O

- COC1C[C-]([N+](=O)[O-])CCC1=O: C; 1455.0
- CO[C-]1CC([N+](=O)[O-])CCC1=O: C; 1480.1
- COC1CC([N+](=O)[O-])C[CH-]C1=O: C; 1485.6

## CCOC1(Cl)CCC2(O)N([Si](C)(C)CBr)CN(C(N)=O)C12C

- CCOC1(Cl)CCC2(O)N([Si](C)(C)CBr)CN(C([NH-])=O)C12C: N; 1499.2

## CC(=O)CC(O)C(F)F

- [CH2-]C(=O)CC(O)C(F)F: C; 1467.5
- CC(=O)[CH-]C(O)C(F)F: C; 1468.7
- CC(=O)CC([O-])C(F)F: O; 1488.6

## CC(=O)c1cnc(Cc2ccccc2)cn1

- [CH2-]C(=O)c1cnc(Cc2ccccc2)cn1: C; 1496.3

## NC(CO)C(=O)NCCc1ccccc1

- NC(CO)C(=O)[N-]CCc1ccccc1: N; 1451.7
- N[C-](CO)C(=O)NCCc1ccccc1: C; 1533.3
- [NH-]C(CO)C(=O)NCCc1ccccc1: N; 1535.0